**Bond dissociation enthalpies, computed (gas phase, 298.15 K, some bonds left out, ±2 kJ/mol)**

**CP(C)C1CCSCN1**

bond	radicals formed	bond dissociation enthalpy (kJ/mol)
C-P	C[P]C + [CH]1CCSCN1	280.6
C-P	[CH3] + C[P]C1CCSCN1	313.1
C-H	CP(C)C1CCS[CH]N1 + [H]	389.6
C-H	CP(C)C1C[CH]SCN1 + [H]	390.1
N-H	CP(C)C1CCSC[N]1 + [H]	397.7
C-H	[CH2]P(C)C1CCSCN1 + [H]	404.8
C-H	CP(C)C1[CH]CSCN1 + [H]	416.1

**CC#C[SiH2]OCN(C)C**

bond	radicals formed	bond dissociation enthalpy (kJ/mol)
C-N	[CH2]O[SiH2]C#CC + C[N]C	344.3
C-N	CC#C[SiH2]OC[N]C + [CH3]	344.7
C-H	[CH2]C#C[SiH2]OCN(C)C + [H]	379.0
Si-H	CC#C[SiH]OCN(C)C + [H]	386.6
C-O	CC#C[SiH2][O] + [CH2]N(C)C	390.9
C-H	CC#C[SiH2]O[CH]N(C)C + [H]	391.2
C-H	[CH2]N(C)CO[SiH2]C#CC + [H]	393.8
O-Si	CC#C[SiH2] + CN(C)C[O]	477.9
C-C	[CH3] + [C]#C[SiH2]OCN(C)C	522.9
C-Si	[C]#CC + CN(C)CO[SiH2]	550.5

**CS(=O)(=O)c1ccc2nc[nH]c2c1**

bond	radicals formed	bond dissociation enthalpy (kJ/mol)
C-S	[CH3] + O=[S](=O)c1ccc2nc[nH]c2c1	300.2
C-S	C[S](=O)=O + [c]1ccc2nc[nH]c2c1	353.0
N-H	CS(=O)(=O)c1ccc2c(c1)[N]C=N2 + [H]	430.1
C-H	[CH2]S(=O)(=O)c1ccc2nc[nH]c2c1 + [H]	435.8
C-H	CS(=O)(=O)c1[c]cc2nc[nH]c2c1 + [H]	479.5
C-H	CS(=O)(=O)c1c[c]c2nc[nH]c2c1 + [H]	481.6
C-H	CS(=O)(=O)c1[c]c2[nH]cnc2cc1 + [H]	482.9
C-H	CS(=O)(=O)c1ccc2n[c][nH]c2c1 + [H]	486.2

**CC#CCCOC(C)=O**

bond	radicals formed	bond dissociation enthalpy (kJ/mol)
C-C	[CH2]C#CC + [CH2]OC(C)=O	326.2
C-H	CC#C[CH]COC(C)=O + [H]	374.1
C-O	[CH2]CC#CC + CC([O])=O	375.5
C-H	[CH2]C#CCCOC(C)=O + [H]	381.2
C-C	CC#CCCO[C]=O + [CH3]	394.2
C-H	[CH2]C(=O)OCCC#CC + [H]	412.1
C-H	CC#CC[CH]OC(C)=O + [H]	414.7
C-O	CC#CCC[O] + C[C]=O	416.1
C-C	[C]#CC + [CH2]COC(C)=O	523.1
C-C	[CH3] + [C]#CCCOC(C)=O	525.6